## Computed electron affinities of radicals (isolated molecules, 298.15 K, ±0.02 eV)

radical	anion	electron affinity (eV)
[NH]C=Cc1ccncc1	[NH-]C=Cc1ccncc1	2.119